## Conformers, calculated (isolated molecules, atoms numbered as in the SMILES, hydrogens last, machine-learned potential, ±0.4 kJ/mol)

### CC[C@@H](C)COC(C)=O

| conformer | shape | energy above the lowest (kJ/mol) |
| --- | --- | --- |
| 1 | C1-C2-C3-C4 64°; C2-C3-C5-O6 59°; C3-C5-O6-C7 83°; C5-O6-C7-C8 -180° | 0.0 |
| 2 | C1-C2-C3-C4 62°; C2-C3-C5-O6 176°; C3-C5-O6-C7 -84°; C5-O6-C7-C8 179° | 0.0 |
| 3 | C1-C2-C3-C4 178°; C2-C3-C5-O6 -59°; C3-C5-O6-C7 180°; C5-O6-C7-C8 -180° | 0.2 |
| 4 | C1-C2-C3-C4 64°; C2-C3-C5-O6 62°; C3-C5-O6-C7 -178°; C5-O6-C7-C8 180° | 0.3 |
| 5 | C1-C2-C3-C4 62°; C2-C3-C5-O6 174°; C3-C5-O6-C7 179°; C5-O6-C7-C8 180° | 0.3 |

### CC[C@@H](C)CS(C)(=O)=O

| conformer | shape | energy above the lowest (kJ/mol) |
| --- | --- | --- |
| 1 | C1-C2-C3-C4 62°; C2-C3-C5-S6 166°; C3-C5-S6-C7 -169° | 0.0 |
| 2 | C1-C2-C3-C4 172°; C2-C3-C5-S6 169°; C3-C5-S6-C7 -167° | 0.1 |
| 3 | C1-C2-C3-C4 -68°; C2-C3-C5-S6 62°; C3-C5-S6-C7 167° | 0.2 |
| 4 | C1-C2-C3-C4 63°; C2-C3-C5-S6 70°; C3-C5-S6-C7 167° | 0.6 |
| 5 | C1-C2-C3-C4 -63°; C2-C3-C5-S6 162°; C3-C5-S6-C7 -171° | 1.9 |

### CC[C@@H](C)OP(=O)(OC)OC

| conformer | shape | energy above the lowest (kJ/mol) |
| --- | --- | --- |
| 1 | C1-C2-C3-C4 178°; C2-C3-O5-P6 143°; C3-O5-P6-O7 44°; O5-P6-O8-C9 -84°; O5-P6-O10-C11 170° | 0.0 |
| 2 | C1-C2-C3-C4 176°; C2-C3-O5-P6 131°; C3-O5-P6-O7 -44°; O5-P6-O8-C9 -172°; O5-P6-O10-C11 84° | 0.9 |
| 3 | C1-C2-C3-C4 66°; C2-C3-O5-P6 103°; C3-O5-P6-O7 -41°; O5-P6-O8-C9 -172°; O5-P6-O10-C11 83° | 3.5 |
| 4 | C1-C2-C3-C4 177°; C2-C3-O5-P6 133°; C3-O5-P6-O7 -38°; O5-P6-O8-C9 54°; O5-P6-O10-C11 72° | 3.9 |
| 5 | C1-C2-C3-C4 -59°; C2-C3-O5-P6 138°; C3-O5-P6-O7 44°; O5-P6-O8-C9 -84°; O5-P6-O10-C11 170° | 4.2 |

### CCC[C@@H](C)C(=O)OC

| conformer | shape | energy above the lowest (kJ/mol) |
| --- | --- | --- |
| 1 | C1-C2-C3-C4 -179°; C2-C3-C4-C5 175°; C3-C4-C6-O7 -40°; C4-C6-O8-C9 177° | 0.0 |
| 2 | C1-C2-C3-C4 -62°; C2-C3-C4-C5 -179°; C3-C4-C6-O7 -65°; C4-C6-O8-C9 -179° | 1.5 |
| 3 | C1-C2-C3-C4 -179°; C2-C3-C4-C5 178°; C3-C4-C6-O7 121°; C4-C6-O8-C9 -179° | 2.3 |
| 4 | C1-C2-C3-C4 -60°; C2-C3-C4-C5 -176°; C3-C4-C6-O7 118°; C4-C6-O8-C9 179° | 3.1 |
| 5 | C1-C2-C3-C4 177°; C2-C3-C4-C5 64°; C3-C4-C6-O7 -95°; C4-C6-O8-C9 -177° | 3.1 |

### CCC[C@@H](C)C(C)(C)C

| conformer | shape | energy above the lowest (kJ/mol) |
| --- | --- | --- |
| 1 | C1-C2-C3-C4 172°; C2-C3-C4-C5 60°; C3-C4-C6-C7 58° | 0.0 |
| 2 | C1-C2-C3-C4 59°; C2-C3-C4-C5 56°; C3-C4-C6-C7 174° | 1.3 |
| 3 | C1-C2-C3-C4 -180°; C2-C3-C4-C5 131°; C3-C4-C6-C7 53° | 4.9 |
| 4 | C1-C2-C3-C4 -62°; C2-C3-C4-C5 100°; C3-C4-C6-C7 -179° | 6.2 |
| 5 | C1-C2-C3-C4 -69°; C2-C3-C4-C5 125°; C3-C4-C6-C7 54° | 6.9 |

### CCC[C@@H](C)C(F)(F)F

| conformer | shape | energy above the lowest (kJ/mol) |
| --- | --- | --- |
| 1 | C1-C2-C3-C4 175°; C2-C3-C4-C5 63°; C3-C4-C6-F7 -63° | 0.0 |
| 2 | C1-C2-C3-C4 60°; C2-C3-C4-C5 59°; C3-C4-C6-F7 57° | 1.1 |
| 3 | C1-C2-C3-C4 -170°; C2-C3-C4-C5 172°; C3-C4-C6-F7 65° | 3.6 |
| 4 | C1-C2-C3-C4 175°; C2-C3-C4-C5 -60°; C3-C4-C6-F7 49° | 4.3 |
| 5 | C1-C2-C3-C4 -57°; C2-C3-C4-C5 174°; C3-C4-C6-F7 -174° | 4.7 |